Calculated geometry (isolated molecules, Å, at the energy minimum)

**O=C(O)N1CN[C@H]2CCCC[C@@H]2C1, C9H16N2O2**

Rotational constants (GHz): 1.665, 0.514, 0.441

29
O=C(O)N1CN[C@H]2CCCC[C@@H]2C1
H 1.126 -0.968 1.950
C 1.113 -1.533 1.015
H 0.362 -3.339 1.928
H -1.689 -1.698 -0.803
H -1.394 -1.629 2.233
C 1.385 1.405 -1.304
O 0.970 3.917 -0.463
H -2.675 -0.761 0.308
C 0.105 -2.675 1.102
C -0.663 -0.030 0.080
C 0.749 -0.581 -0.111
C -1.673 -1.167 0.155
H -2.027 -2.970 1.293
N 1.684 0.538 -0.175
H 2.634 0.194 -0.251
H 2.118 2.200 -1.363
H 0.690 4.726 -0.023
O -1.205 3.529 -0.053
N 0.061 1.966 -1.137
H 0.751 -1.149 -1.061
C -0.983 0.955 -1.038
C -0.146 3.149 -0.502
H 2.122 -1.923 0.859
C -1.315 -2.144 1.271
H 0.158 -3.273 0.187
H 1.372 0.853 -2.255
H -1.029 0.425 -1.994
H -0.670 0.523 1.025
H -1.932 1.457 -0.871

**CN[C@]1(F)CCSC[C@H]1Cl, C6H11ClFNS**

Rotational constants (GHz): 1.216, 0.953, 0.670

21
CN[C@]1(F)CCSC[C@H]1Cl
C 0.118 -0.681 -1.536
S -2.517 -0.127 -0.800
H -1.499 0.172 1.354
H -1.579 -1.908 -2.019
C 1.495 -0.006 1.885
H 0.708 0.536 2.405
H 1.588 -1.374 0.375
H 1.855 -0.782 2.554
C 0.654 0.205 -0.407
H -1.067 -1.975 -0.323
H -0.446 1.943 -0.914
C -1.634 0.801 0.475
N 0.957 -0.649 0.689
Cl -0.004 0.226 -3.063
C -1.219 -1.318 -1.178
H -2.289 1.628 0.741
C -0.298 1.326 -0.030
H 0.182 1.945 0.728
H 0.853 -1.465 -1.723
H 2.315 0.682 1.670
F 1.828 0.823 -0.882

**CN[C@]1(F)CCSC[C@@H]1Cl, C6H11ClFNS**

Rotational constants (GHz): 1.168, 0.915, 0.633

21
CN[C@]1(F)CCSC[C@@H]1Cl
H 1.130 -2.707 0.255
F -2.149 0.337 -0.110
H -1.050 -1.851 -0.616
H 1.453 0.656 -2.784
C 0.986 -1.648 0.049
H -0.273 1.994 0.578
Cl -0.668 2.308 -1.859
C -0.293 0.581 -1.540
C -0.488 -1.284 0.125
H -0.102 1.623 2.817
H -0.885 0.012 -2.252
N -0.126 1.027 0.833
H -0.016 -0.114 2.595
C 1.192 0.363 -1.769
H -0.896 -1.532 1.105
H 1.765 0.968 -1.069
S 1.644 -1.377 -1.611
H 1.567 -1.072 0.769
H -1.564 0.724 2.386
C -0.740 0.195 -0.130
C -0.486 0.796 2.227